Binding of pairs of molecules (computed, isolated molecules, best geometry found, against the relaxed molecules far apart, from a machine-learned potential, ±0.1 kcal/mol):

{"pair": "CC with C1=CCC=C1", "energy_gained_on_contact_kcal_per_mol": 2.1, "closest_contact": "H···H 2.51 Å"}
{"pair": "NCC(Cl)Cl with C=C", "energy_gained_on_contact_kcal_per_mol": 2.5, "closest_contact": "H···C 2.74 Å"}
{"pair": "C[C@@H](F)CC=O with CCl", "energy_gained_on_contact_kcal_per_mol": 3.6, "closest_contact": "F···H 2.34 Å"}
{"pair": "C/C(O)=C/CO with N", "energy_gained_on_contact_kcal_per_mol": 3.8, "closest_contact": "H···N 1.96 Å"}
{"pair": "CC[C@@H](C)C=O with CCl", "energy_gained_on_contact_kcal_per_mol": 4.0, "closest_contact": "O···H 2.32 Å"}
{"pair": "FC(F)(F)CP with CO", "energy_gained_on_contact_kcal_per_mol": 4.3, "closest_contact": "F···H 2.34 Å"}
{"pair": "C=CCC1CC1 with c1cnc[nH]1", "energy_gained_on_contact_kcal_per_mol": 4.3, "closest_contact": "H···H 2.38 Å"}
{"pair": "C/N=C(/C)Br with C1CCOC1", "energy_gained_on_contact_kcal_per_mol": 4.4, "closest_contact": "H···O 2.29 Å"}
{"pair": "CSC with ClC(Cl)Cl", "energy_gained_on_contact_kcal_per_mol": 5.2, "closest_contact": "S···H 2.64 Å"}
{"pair": "O=C=C[N+](=O)[O-] with COC=O", "energy_gained_on_contact_kcal_per_mol": 5.5, "closest_contact": "O···H 2.62 Å"}
{"pair": "NC(N)=[NH2+] with BrBr", "energy_gained_on_contact_kcal_per_mol": 7.4, "closest_contact": "H···Br 2.61 Å"}
{"pair": "CCO with CN", "energy_gained_on_contact_kcal_per_mol": 7.4, "closest_contact": "H···N 1.92 Å"}

19
CC and C1=CCC=C1, energy gained on contact 2.1 kcal/mol
C -1.518 1.074 1.618
C -1.070 -0.364 1.831
H -1.933 1.215 0.620
H -2.284 1.362 2.337
H -0.683 1.764 1.724
H -0.665 -0.504 2.833
H -0.295 -0.646 1.120
H -1.902 -1.058 1.714
C 1.841 0.515 -0.712
C 0.667 0.899 -1.248
C -0.062 -0.306 -1.761
C 0.872 -1.432 -1.434
C 1.969 -0.940 -0.828
H 2.578 1.163 -0.263
H 0.287 1.906 -1.309
H -0.258 -0.238 -2.834
H -1.033 -0.431 -1.272
H 0.673 -2.468 -1.660
H 2.814 -1.513 -0.477

16
NCC(Cl)Cl and C=C, energy gained on contact 2.5 kcal/mol
N -1.572 -0.953 -2.672
C -0.743 -1.221 -1.522
C -0.401 -0.033 -0.630
Cl 0.514 1.192 -1.536
Cl -1.875 0.689 0.049
H -2.457 -0.559 -2.381
H -1.127 -0.274 -3.275
H 0.203 -1.648 -1.856
H -1.236 -1.959 -0.890
H 0.219 -0.318 0.214
C 1.875 0.386 2.545
C 0.950 1.308 2.289
H 2.812 0.363 2.005
H 1.725 -0.369 3.304
H 0.013 1.333 2.827
H 1.101 2.063 1.529

18
C[C@@H](F)CC=O and CCl, energy gained on contact 3.6 kcal/mol
C -1.658 -0.034 -0.754
C -0.329 -0.675 -1.053
F 0.521 0.303 -1.595
C 0.369 -1.236 0.166
C -0.254 -2.493 0.700
O -1.193 -3.059 0.193
H -1.537 0.749 -0.007
H -2.347 -0.787 -0.376
H -2.077 0.400 -1.659
H -0.432 -1.446 -1.815
H 1.410 -1.470 -0.077
H 0.400 -0.493 0.969
H 0.215 -2.898 1.613
C 1.486 2.665 0.628
Cl 0.302 2.225 1.888
H 1.336 2.008 -0.220
H 1.311 3.698 0.352
H 2.478 2.544 1.045